**Dissociation curves of CCC/C=N/C and formaldehyde (C=O), N···C, calculated (gas phase, molecules kept rigid in the shapes that they have in contact, zero with the same shapes far apart, machine-learned potential, ±0.1 kcal/mol)**

distance (Å): energy (kcal/mol)
2.39: -2.6
2.59: -4.3
2.79: -4.7
2.99: -4.5
3.19: -4.0
3.49: -3.1
3.79: -2.4
4.29: -1.5
4.79: -1.0
5.79: -0.4
6.79: -0.2
8.79: -0.1